# Conformers (calculated, gas phase, atoms numbered as in the SMILES, hydrogens last, ±0.4 kJ/mol)

## C1CC[C@@H]2CC[C@@H]3CCCN[C@@]23CC1

| conformer | shape | energy above the lowest (kJ/mol) |
| --- | --- | --- |
| 1 | C6 on C7 equatorial; C13 on C12 axial; C4 on C12 equatorial | 0.0 |
| 2 | C6 on C7 equatorial; C13 on C12 axial; C4 on C12 equatorial | 3.7 |
| 3 | C6 on C7 equatorial; C13 on C12 axial; C4 on C12 equatorial | 21.2 |
| 4 | C6 on C7 equatorial; C13 on C12 axial; C4 on C12 equatorial | 23.6 |

## C1CC[C@@H]2CC[C@@H]3CCCN[C@]23CC1

| conformer | shape | energy above the lowest (kJ/mol) |
| --- | --- | --- |
| 1 | C6 on C7 axial; C13 on C12 axial; C4 on C12 equatorial | 0.0 |
| 2 | C6 on C7 axial; C13 on C12 axial; C4 on C12 equatorial | 2.1 |
| 3 | C6 on C7 axial; C13 on C12 axial; C4 on C12 equatorial | 9.1 |
| 4 | differs in other angles | 20.0 |